Isomers, calculated (isolated molecules, 298.15 K)

C8H14O2 (±0.2 kcal/mol)

isomer: ΔH relative to the lowest isomer listed (kcal/mol)
- C=CO[C@H](/C=C/CC)OC: 0.0
- C=CO[C@H](/C=C\CC)OC: 1.5

C14H18O3 (±0.7 kcal/mol)

- Cc1ccc(CC(=O)OC(=O)CC(C)C)cc1: 0.0
- CC(C)(C)CC(=O)OC(=O)Cc1ccccc1: 0.8
- CC(=O)C[C@H](C)OC(=O)CCc1ccccc1: 5.5
- Cc1ccc(C[C@H](C)OC(=O)C[C@@H]2CO2)cc1: 33.6

C8H15F3O (±0.5 kcal/mol)

- CC(C)(C)C[C@H](O)CC(F)(F)F: 0.0
- CC(C)(C)[C@H](CO)CC(F)(F)F: 4.4
- CC[C@H](CCO)CCC(F)(F)F: 5.2